Calculated tautomeric equilibria (isolated molecules, 298.15 K, ±1.5 to 4 kJ/mol)

tautomer A                                  tautomer B                                   ΔH (A to B) (kJ/mol)  ΔG (A to B) (kJ/mol)  B at equilibrium (%)
CC(=O)OCCC(C)C(F)(F)F                       C=C(O)OCCC(C)C(F)(F)F                        112.6                 115.1                 <1
COc1ncccc1OC(C)=O                           C=C(O)Oc1cccnc1OC                            105.5                 107.3                 <1
CC(=O)OC=Cc1ccccc1                          C=C(O)OC=Cc1ccccc1                           108.1                 108.8                 <1
O=C(Cc1nc(S(=O)(=O)c2ccnnc2)n[nH]1)c1ncsn1  O=C(Cc1nnc(S(=O)(=O)c2ccnnc2)[nH]1)c1ncsn1   21.4                  21.1                  <1
O=C(Cc1nc(S(=O)(=O)c2ccnnc2)n[nH]1)c1ncsn1  O=C(C=C1N=C(S(=O)(=O)c2ccnnc2)NN1)c1ncsn1    91.6                  92.8                  <1
O=C(Cc1nc(S(=O)(=O)c2ccnnc2)n[nH]1)c1ncsn1  O=C(C=C1N=NC(S(=O)(=O)c2ccnnc2)=N1)C1N=CSN1  263.2                 263.1                 <1
CC(=O)C=CC=N[SiH3]                          C=C(O)C=CC=N[SiH3]                           31.1                  37.5                  <1
COCC(=O)OCc1ccccc1                          COC=C(O)OCc1ccccc1                           102.6                 102.0                 <1
CC(C)(C)COC(=O)CO                           CC(C)(C)COC(O)C=O                            77.8                  78.1                  <1
CC(C)(C)COC(=O)CO                           CC(C)(C)COC(O)=CO                            114.3                 115.6                 <1
COc1cc(C=O)n[nH]1                           COC1=CC(=CO)N=N1                             92.6                  94.5                  <1
COc1cc(C=O)n[nH]1                           COC1=CC(C=O)N=N1                             123.1                 121.8                 <1
COc1cc(C=O)n[nH]1                           COc1cc(C=O)[nH]n1                            -8.7                  -8.5                  97
CC(=O)C1COC(C(F)(F)F)C1                     C=C(O)C1COC(C(F)(F)F)C1                      47.8                  52.5                  <1
CC(=O)C1COC(C(F)(F)F)C1                     CC(O)=C1COC(C(F)(F)F)C1                      44.5                  45.1                  <1
O=CC1CCN(O)C(=O)C1                          O=CC1C=C(O)N(O)CC1                           90.5                  91.7                  <1
O=CC1CCN(O)C(=O)C1                          OC=C1C=C(O)N(O)CC1                           101.3                 103.0                 <1
O=CC1CCN(O)C(=O)C1                          O=C1CC(=CO)CCN1O                             29.4                  29.3                  <1
COCC(=O)C=CCC(C)C                           COC=C(O)CC=CC(C)C                            36.8                  36.0                  <1
COCC(=O)C=CCC(C)C                           COCC(=O)CC=CC(C)C                            7.2                   6.3                   7
COCC(=O)C=CCC(C)C                           COCC(O)=CC=CC(C)C                            22.1                  24.6                  <1
COCC(=O)C=CCC(C)C                           COC=C(O)C=CCC(C)C                            21.1                  20.6                  <1
CN(C)N1CC(S)CC1=O                           CN(C)N1CC(S)C=C1O                            87.0                  89.7                  <1